A molecule relaxed and distorted, computed positions (Å). Atoms in the order of the SMILES, hydrogens last

# SCC1CCC1

0.552 eV higher:
S1: at (-0.182, 1.412, -2.617)
C2: at (-0.142, 1.528, -0.758)
C3: at (0.469, 0.208, -0.196)
C4: at (0.507, 0.098, 1.347)
C5: at (0.054, -1.370, 1.204)
C6: at (-0.462, -1.025, -0.210)
H7: at (-1.070, 0.411, -2.641)
H8: at (0.675, 2.309, -0.627)
H9: at (-0.986, 1.779, -0.378)
H10: at (1.440, -0.057, -0.619)
H11: at (1.449, 0.304, 1.849)
H12: at (-0.277, 0.710, 1.795)
H13: at (0.909, -2.043, 1.157)
H14: at (-0.661, -1.755, 1.926)
H15: at (-0.331, -1.759, -1.001)
H16: at (-1.509, -0.714, -0.178)

Relaxed:
S1: at (-0.182, 1.412, -2.617)
C2: at (-0.026, 1.493, -0.810)
C3: at (0.469, 0.208, -0.196)
C4: at (0.507, 0.098, 1.347)
C5: at (0.054, -1.370, 1.204)
C6: at (-0.462, -1.025, -0.210)
H7: at (-1.070, 0.411, -2.641)
H8: at (0.675, 2.309, -0.627)
H9: at (-0.986, 1.779, -0.378)
H10: at (1.440, -0.057, -0.619)
H11: at (1.449, 0.304, 1.849)
H12: at (-0.277, 0.710, 1.795)
H13: at (0.909, -2.043, 1.157)
H14: at (-0.661, -1.755, 1.926)
H15: at (-0.331, -1.759, -1.001)
H16: at (-1.509, -0.714, -0.178)